# Conformers (computed, isolated molecules, atoms numbered as in the SMILES, hydrogens last, from a machine-learned potential, ±0.004 eV)

## OC/N=C\CC1CC1

{"conformer": "1", "shape": "H9-O1-C2-N3 -23°; O1-C2-N3-C4 -167°; N3-C4-C5-C6 109°; C4-C5-C6-C7 149°", "energy_above_the_lowest_ev": 0.000}
{"conformer": "2", "shape": "H9-O1-C2-N3 4°; O1-C2-N3-C4 178°; N3-C4-C5-C6 123°; C4-C5-C6-C7 -155°", "energy_above_the_lowest_ev": 0.007}
{"conformer": "3", "shape": "H9-O1-C2-N3 -31°; O1-C2-N3-C4 -163°; N3-C4-C5-C6 99°; C4-C5-C6-C7 35°", "energy_above_the_lowest_ev": 0.021}
{"conformer": "4", "shape": "H9-O1-C2-N3 -57°; O1-C2-N3-C4 -74°; N3-C4-C5-C6 124°; C4-C5-C6-C7 -85°", "energy_above_the_lowest_ev": 0.039}
{"conformer": "5", "shape": "H9-O1-C2-N3 -63°; O1-C2-N3-C4 -65°; N3-C4-C5-C6 109°; C4-C5-C6-C7 79°", "energy_above_the_lowest_ev": 0.047}

## OC/N=C/CCc1ccccc1

{"conformer": "1", "shape": "H13-O1-C2-N3 49°; O1-C2-N3-C4 125°; N3-C4-C5-C6 1°; C4-C5-C6-C7 179°; C5-C6-C7-C8 95°", "energy_above_the_lowest_ev": 0.000}
{"conformer": "2", "shape": "H13-O1-C2-N3 -47°; O1-C2-N3-C4 -126°; N3-C4-C5-C6 -110°; C4-C5-C6-C7 -61°; C5-C6-C7-C8 98°", "energy_above_the_lowest_ev": 0.014}
{"conformer": "3", "shape": "H13-O1-C2-N3 -46°; O1-C2-N3-C4 -125°; N3-C4-C5-C6 -107°; C4-C5-C6-C7 -61°; C5-C6-C7-C8 96°", "energy_above_the_lowest_ev": 0.015}
{"conformer": "4", "shape": "H13-O1-C2-N3 -46°; O1-C2-N3-C4 -128°; N3-C4-C5-C6 -119°; C4-C5-C6-C7 -63°; C5-C6-C7-C8 101°", "energy_above_the_lowest_ev": 0.016}
{"conformer": "5", "shape": "H13-O1-C2-N3 46°; O1-C2-N3-C4 129°; N3-C4-C5-C6 -106°; C4-C5-C6-C7 -60°; C5-C6-C7-C8 101°", "energy_above_the_lowest_ev": 0.021}